Reaction enthalpies from bond strengths (computed, gas phase, 298.15 K, bond dissociation enthalpies in kcal/mol, ±0.6 kcal/mol)

NCOC(=O)NCCc1ccccc1 + Cl (hydrogen chloride) → NCOC(=O)NCCc1ccc(Cl)cc1 + [H][H] (hydrogen): ΔH 14.6 kcal/mol
  broken: C-H in NCOC(=O)NCCc1ccccc1 112.9, Cl-H in Cl (hydrogen chloride) 103.0
  formed: C-Cl in NCOC(=O)NCCc1ccc(Cl)cc1 97.2, H-H in [H][H] (hydrogen) 104.1